Calculated positions (Å), relaxed molecules. Atoms in no particular order

atom x y z
O1 2.143 -2.536 -0.428
H2 -2.069 0.751 2.440
H3 2.406 -1.905 -1.124
C4 0.121 -1.338 -1.022
H5 -0.120 -1.867 -1.950
O6 0.307 -2.909 0.764
H7 1.399 0.480 1.189
C8 0.940 -0.138 -1.448
H9 -0.807 -1.064 -0.534
C10 -2.003 1.184 1.446
H11 -2.707 0.666 0.794
C12 -0.360 1.729 -0.391
C13 0.349 1.216 -1.409
H14 -0.771 2.726 -0.516
C15 -0.606 1.087 0.906
C16 0.857 -2.328 -0.130
H17 0.582 1.829 -2.269
C18 0.388 0.485 1.573
H19 -2.321 2.227 1.497
H20 0.213 0.008 2.526
O21 2.060 -0.303 -1.911

Bonds of each atom but hydrogen, with their lengths:
O1: H3 0.976, C16 1.336
C4: H5 1.095, C8 1.514, H9 1.084, C16 1.522
O6: C16 1.200
C8: C4 1.514, C13 1.478, O21 1.223
C10: H2 1.086, H11 1.090, C15 1.501, H19 1.092
C12: C13 1.342, H14 1.086, C15 1.468
C13: C8 1.478, C12 1.342, H17 1.082
C15: C10 1.501, C12 1.468, C18 1.340
C16: O1 1.336, C4 1.522, O6 1.200
C18: H7 1.081, C15 1.340, H20 1.080
O21: C8 1.223

Double bonds: O6=C16, C8=O21, C12=C13, C15=C18

SMILES: C=C(C)/C=C\C(=O)CC(=O)O

Atoms in the order of the SMILES: C18, C15, C10, C12, C13, C8, O21, C4, C16, O6, O1

atom x y z
C1 1.944 -0.767 -1.671
C2 -1.423 1.417 0.563
H3 -1.580 -0.566 -0.345
C4 2.291 -1.780 -0.791
F5 3.494 -2.872 -2.500
C6 -1.979 0.035 0.463
H7 -3.998 0.654 1.140
H8 -2.221 3.025 -0.817
C9 1.266 0.355 -1.204
H10 1.036 -0.470 2.062
C11 2.981 -3.018 -1.274
C12 -3.423 -0.198 0.809
F13 3.985 -3.376 -0.463
C14 0.129 1.630 0.688
C15 0.925 0.479 0.141
H16 -1.909 1.944 1.388
H17 -3.974 -0.923 0.231
H18 -0.156 3.766 0.371
C19 1.291 -0.552 1.013
C20 -0.037 2.864 -0.227
H21 1.005 1.135 -1.905
H22 2.247 -2.456 1.247
H23 -2.190 -0.189 2.657
H24 2.203 -0.848 -2.717
H25 0.470 1.839 1.701
F26 2.141 -4.064 -1.323
C27 1.966 -1.672 0.559
H28 -1.313 1.717 -1.597
H29 0.729 3.045 -0.978
C30 -2.338 -0.706 1.721
H31 -2.160 -1.770 1.754
C32 -1.404 2.318 -0.692

Bonds of each atom but hydrogen, with their lengths:
C1: C4 1.386, C9 1.392, H24 1.081
C2: C6 1.493, C14 1.572, H16 1.093, C32 1.545
C4: C1 1.386, C11 1.497, C27 1.393
F5: C11 1.337
C6: C2 1.493, H3 1.083, C12 1.503, C30 1.504
C9: C1 1.392, C15 1.393, H21 1.081
C11: C4 1.497, F5 1.337, F13 1.339, F26 1.342
C12: C6 1.503, H7 1.080, H17 1.079, C30 1.506
F13: C11 1.339
C14: C2 1.572, C15 1.503, C20 1.545, H25 1.089
C15: C9 1.393, C14 1.503, C19 1.399
C19: H10 1.083, C15 1.399, C27 1.384
C20: C14 1.545, H18 1.089, H29 1.088, C32 1.544
F26: C11 1.342
C27: C4 1.393, C19 1.384, H22 1.080
C30: C6 1.504, C12 1.506, H23 1.079, H31 1.079
C32: C2 1.545, H8 1.088, C20 1.544, H28 1.090

Aromatic bonds: C1:C4, C1:C9, C4:C27, C9:C15, C15:C19, C19:C27

SMILES: FC(F)(F)c1ccc([C@H]2CC[C@H]2C2CC2)cc1

Atoms in the order of the SMILES: F5, C11, F26, F13, C4, C27, C19, C15, C14, C20, C32, C2, C6, C12, C30, C9, C1

atom x y z
H1 -3.177 2.598 -1.624
H2 -1.710 3.208 -0.813
H3 -2.637 1.848 -0.091
O4 1.429 -2.959 0.299
H5 -0.145 -1.935 2.134
C6 -0.106 0.899 -0.735
C7 0.058 -0.317 -0.222
O8 3.147 -1.537 0.032
H9 0.516 1.752 -0.491
H10 1.758 0.211 0.987
C11 0.380 -0.968 2.119
C12 1.884 -1.848 0.362
O13 0.367 -0.212 3.055
H14 3.566 -2.358 -0.260
C15 1.100 -0.637 0.815
O16 -2.150 -0.101 -2.042
H17 -0.603 -1.116 -0.542
S18 -1.358 1.146 -1.971
C19 -2.319 2.328 -1.014

Bonds of each atom but hydrogen, with their lengths:
O4: C12 1.202
C6: C7 1.330, H9 1.084, S18 1.777
C7: C6 1.330, C15 1.505, H17 1.085
O8: C12 1.342, H14 0.967
C11: H5 1.100, O13 1.203, C15 1.526
C12: O4 1.202, O8 1.342, C15 1.512
O13: C11 1.203
C15: C7 1.505, H10 1.087, C11 1.526, C12 1.512
O16: S18 1.479
S18: C6 1.777, O16 1.479, C19 1.799
C19: H1 1.087, H2 1.089, H3 1.088, S18 1.799

Double bonds: O4=C12, C6=C7, C11=O13, O16=S18

SMILES: C[S@](=O)/C=C/[C@@H](C=O)C(=O)O

Atoms in the order of the SMILES: C19, S18, O16, C6, C7, C15, C11, O13, C12, O4, O8

atom x y z
O1 -3.141 0.186 -0.036
C2 -1.880 -0.057 0.595
C3 2.366 -1.697 0.286
H4 -1.913 -0.832 1.353
C5 1.136 0.108 0.183
H6 -2.267 -1.477 -1.036
C7 2.184 -1.441 -1.031
C8 -2.097 -0.436 -0.795
C9 -1.098 1.151 0.967
O10 1.732 -0.762 1.048
H11 -1.669 0.188 -1.566
H12 2.894 -2.459 0.826
H13 -1.494 1.700 1.813
H14 0.921 1.783 1.536
N15 -0.511 1.932 -0.122
H16 1.026 0.260 -1.973
H17 2.575 -2.018 -1.849
C18 1.379 -0.257 -1.100
C19 0.380 1.211 0.792
H20 -0.524 2.917 0.109

Bonds of each atom but hydrogen, with their lengths:
O1: C2 1.431, C8 1.433
C2: O1 1.431, H4 1.085, C8 1.457, C9 1.486
C3: C7 1.354, O10 1.363, H12 1.073
C5: O10 1.364, C18 1.356, C19 1.469
C7: C3 1.354, H17 1.075, C18 1.433
C8: O1 1.433, C2 1.457, H6 1.082, H11 1.080
C9: C2 1.486, H13 1.083, N15 1.463, C19 1.490
O10: C3 1.363, C5 1.364
N15: C9 1.463, C19 1.466, H20 1.012
C18: C5 1.356, C7 1.433, H16 1.074
C19: C5 1.469, C9 1.490, H14 1.083, N15 1.466

Aromatic bonds: C3:C7, C3:O10, C5:O10, C5:C18, C7:C18

SMILES: c1coc([C@H]2N[C@H]2[C@@H]2CO2)c1

Atoms in the order of the SMILES: C7, C3, O10, C5, C19, N15, C9, C2, C8, O1, C18

atom x y z
H1 1.160 1.639 -1.861
O2 -0.096 -3.057 0.716
C3 -0.803 -2.972 -1.400
C4 -1.291 2.519 0.982
C5 -0.291 1.579 1.194
H6 -2.192 3.878 -0.418
C7 -0.028 -1.803 -1.129
C8 1.183 -1.037 1.029
C9 -0.808 -3.689 -0.250
C10 0.379 -1.902 0.168
C11 0.470 1.883 -1.062
C12 -0.530 2.826 -1.276
H13 -1.251 -4.626 0.032
H14 -1.289 -3.238 -2.320
C15 1.697 0.238 0.414
H16 2.434 0.642 1.107
N17 1.450 -1.294 2.253
H18 2.201 0.017 -0.527
H19 1.023 -2.180 2.525
H20 -1.975 2.764 1.783
H21 -0.196 1.092 2.157
H22 -0.616 3.309 -2.240
C23 -1.414 3.147 -0.254
H24 0.182 -0.986 -1.797
C25 0.600 1.250 0.172

Bonds of each atom but hydrogen, with their lengths:
O2: C9 1.356, C10 1.364
C3: C7 1.429, C9 1.355, H14 1.074
C4: C5 1.389, H20 1.081, C23 1.392
C5: C4 1.389, H21 1.083, C25 1.395
C7: C3 1.429, C10 1.363, H24 1.076
C8: C10 1.461, C15 1.506, N17 1.279
C9: O2 1.356, C3 1.355, H13 1.074
C10: O2 1.364, C7 1.363, C8 1.461
C11: H1 1.084, C12 1.391, C25 1.393
C12: C11 1.391, H22 1.082, C23 1.389
C15: C8 1.506, H16 1.089, H18 1.090, C25 1.512
N17: C8 1.279, H19 1.020
C23: C4 1.392, H6 1.080, C12 1.389
C25: C5 1.395, C11 1.393, C15 1.512

Double bond: C8=N17
Aromatic bonds: O2:C9, O2:C10, C3:C7, C3:C9, C4:C5, C4:C23, C5:C25, C7:C10, C11:C12, C11:C25, C12:C23

SMILES: N=C(Cc1ccccc1)c1ccco1

Atoms in the order of the SMILES: N17, C8, C15, C25, C11, C12, C23, C4, C5, C10, C7, C3, C9, O2

atom x y z
H1 1.216 1.915 -1.948
O2 -1.059 2.512 0.389
O3 -0.957 -0.049 -2.468
C4 0.192 1.875 -1.576
N5 -0.074 -1.605 -0.566
C6 -0.874 3.095 1.604
O7 0.785 -4.206 1.531
C8 0.426 3.431 1.778
C9 -0.723 -4.329 -0.324
C10 0.158 2.476 -0.220
H11 -0.442 2.421 -2.272
C12 1.102 3.024 0.582
H13 -1.752 3.198 2.213
C14 0.485 -2.189 0.420
H15 -0.748 -5.388 -0.091
H16 -0.417 -4.167 -1.356
H17 2.149 3.121 0.353
H18 1.143 -1.685 1.120
C19 0.223 -3.644 0.615
O20 0.295 -0.254 -0.576
C21 -0.260 0.433 -1.631
H22 0.850 3.907 2.644
H23 -1.718 -3.898 -0.221

Bonds of each atom but hydrogen, with their lengths:
O2: C6 1.360, C10 1.361
O3: C21 1.191
C4: H1 1.090, C10 1.484, H11 1.088, C21 1.512
N5: C14 1.275, O20 1.401
C6: O2 1.360, C8 1.354, H13 1.073
O7: C19 1.213
C8: C6 1.354, C12 1.433, H22 1.075
C9: H15 1.085, H16 1.089, C19 1.499, H23 1.089
C10: O2 1.361, C4 1.484, C12 1.354
C12: C8 1.433, C10 1.354, H17 1.076
C14: N5 1.275, H18 1.085, C19 1.491
C19: O7 1.213, C9 1.499, C14 1.491
O20: N5 1.401, C21 1.376
C21: O3 1.191, C4 1.512, O20 1.376

Double bonds: O3=C21, N5=C14, O7=C19
Aromatic bonds: O2:C6, O2:C10, C6:C8, C8:C12, C10:C12

SMILES: CC(=O)/C=N/OC(=O)Cc1ccco1

Atoms in the order of the SMILES: C9, C19, O7, C14, N5, O20, C21, O3, C4, C10, C12, C8, C6, O2

atom x y z
C1 2.632 -0.389 -1.481
C2 -1.275 0.581 0.892
S3 1.409 0.454 -0.483
H4 -3.159 -0.221 1.468
C5 -2.468 0.609 1.492
H6 2.227 -0.612 -2.464
H7 2.956 -1.301 -0.988
H8 -0.618 1.438 0.945
H9 3.474 0.294 -1.579
C10 -0.851 -0.603 0.161
N11 0.258 -0.779 -0.464
Cl12 -3.040 1.967 2.370
H13 -1.542 -1.440 0.131

Bonds of each atom but hydrogen, with their lengths:
C1: S3 1.790, H6 1.086, H7 1.086, H9 1.089
C2: C5 1.336, H8 1.081, C10 1.455
S3: C1 1.790, N11 1.687
C5: C2 1.336, H4 1.080, Cl12 1.715
C10: C2 1.455, N11 1.285, H13 1.086
N11: S3 1.687, C10 1.285
Cl12: C5 1.715

Double bonds: C2=C5, C10=N11

SMILES: CS/N=C\C=C\Cl

Atoms in the order of the SMILES: C1, S3, N11, C10, C2, C5, Cl12

atom x y z
H1 -3.406 -0.008 -0.107
H2 0.599 1.958 -1.247
H3 -2.898 -1.057 -1.454
H4 4.835 2.422 -0.055
H5 -1.550 0.778 -1.150
C6 0.500 1.080 -0.623
C7 0.249 -1.170 0.979
C8 -3.105 -1.019 -0.384
C9 -0.846 -0.719 0.237
C10 1.598 0.639 0.112
C11 -0.719 0.410 -0.568
C12 3.905 1.913 -0.008
O13 -1.984 -1.444 0.367
H14 2.299 -0.852 1.490
H15 -3.904 -1.714 -0.146
C16 2.847 1.332 0.047
C17 1.454 -0.500 0.917
H18 0.128 -2.050 1.595

Bonds of each atom but hydrogen, with their lengths:
C6: H2 1.082, C10 1.393, C11 1.392
C7: C9 1.397, C17 1.380, H18 1.081
C8: H1 1.091, H3 1.091, O13 1.415, H15 1.085
C9: C7 1.397, C11 1.392, O13 1.356
C10: C6 1.393, C16 1.430, C17 1.402
C11: H5 1.079, C6 1.392, C9 1.392
C12: H4 1.061, C16 1.208
O13: C8 1.415, C9 1.356
C16: C10 1.430, C12 1.208
C17: C7 1.380, C10 1.402, H14 1.080

Triple bond: C12#C16
Aromatic bonds: C6:C10, C6:C11, C7:C9, C7:C17, C9:C11, C10:C17

SMILES: C#Cc1ccc(OC)cc1

Atoms in the order of the SMILES: C12, C16, C10, C6, C11, C9, O13, C8, C7, C17